Calculated conformers of O/N=C(/B(O)O)N1CC[C@H]2NCC[C@H]21 (isolated molecules, atoms numbered as in the SMILES, hydrogens last, ±0.4 kJ/mol)

conformer: shape, ΔE (kJ/mol)
1: H15-O1-N2-C3 -179°; N2-C3-B4-O5 174°; C3-B4-O5-H16 -178°; C3-B4-O6-H17 1°; N2-C3-N7-C8 -19°; hydrogen bond O6-H···N2 2.10 Å, 0.00
2: H15-O1-N2-C3 -179°; N2-C3-B4-O5 -3°; C3-B4-O5-H16 0°; C3-B4-O6-H17 -179°; N2-C3-N7-C8 176°; hydrogen bond O5-H···N2 2.10 Å, 1.78
3: H15-O1-N2-C3 -178°; N2-C3-B4-O5 176°; C3-B4-O5-H16 -179°; C3-B4-O6-H17 1°; N2-C3-N7-C8 -42°; hydrogen bond O6-H···N2 2.09 Å, 6.88